Electron affinities of radicals (computed, isolated molecules, 298.15 K, ±0.5 kcal/mol)

radical: anion | electron affinity (kcal/mol)
CCCC(C)(C)C([NH])=O: CCCC(C)(C)C([NH-])=O | 67.8
[NH]c1cc(C(=O)O)no1: [NH-]c1cc(C(=O)O)no1 | 63.9
Nc1cc(C([O])=O)no1: Nc1cc(C(=O)[O-])no1 | 86.9
[NH]C(=O)N1CCCCC1: [NH-]C(=O)N1CCCCC1 | 59.7
C=CC1COC(C[O])C1: C=CC1COC(C[O-])C1 | 48.9
CCN1CC[N]CC1: CCN1CC[N-]CC1 | 19.8
O=C1C[C]1CCO: O=C1C[C-]1CCO | 50.8
[O]CCC1CC1=O: O=C1CC1CC[O-] | 52.0
COC(=O)[CH]C(=S)C=O: COC(=O)[CH-]C(=S)C=O | 75.1